Bonds broken and formed, computed (gas phase, 298.15 K, bond dissociation enthalpies in kcal/mol, from a machine-learned potential, ±0.7 kcal/mol)

COC(CP(C)C)=NCc1ccc(OC)cc1 + C (methane) -> COc1ccc(C)cc1 + CN=C(CP(C)C)OC
Broken: C-C in COC(CP(C)C)=NCc1ccc(OC)cc1 92.4, C-H in C (methane) 104.7
Formed: C-C in COc1ccc(C)cc1 103.7, C-H in CN=C(CP(C)C)OC 89.2
ΔH = 197.1 - 192.9 = 4.2 kcal/mol

CSc1nc(N)co1 + [H][H] (hydrogen) -> CSc1ncco1 + N (ammonia)
Broken: C-N in CSc1nc(N)co1 109.9, H-H in [H][H] (hydrogen) 104.1
Formed: C-H in CSc1ncco1 119.0, N-H in N (ammonia) 107.2
ΔH = 214.0 - 226.2 = -12.2 kcal/mol

O=C(C=C(O)c1ccc(F)cc1)CC1CCC1 + N (ammonia) -> NCC1CCC1 (aminomethylcyclobutane) + O=CC=C(O)c1ccc(F)cc1
Broken: C-C in O=C(C=C(O)c1ccc(F)cc1)CC1CCC1 88.1, N-H in N (ammonia) 107.2
Formed: C-N in NCC1CCC1 (aminomethylcyclobutane) 84.6, C-H in O=CC=C(O)c1ccc(F)cc1 94.0
ΔH = 195.3 - 178.6 = 16.7 kcal/mol